## Calculated conformers (gas phase, atoms numbered as in the SMILES, hydrogens last, from a machine-learned potential, ±0.1 kcal/mol)

### FC(F)(F)O[C@H](c1ccccc1)C1CCC1

conformer	shape	energy above the lowest (kcal/mol)
1	F1-C2-O5-C6 55°; C2-O5-C6-C7 -94°; O5-C6-C7-C8 -44°; O5-C6-C13-C14 -173°	0.00
2	F1-C2-O5-C6 56°; C2-O5-C6-C7 -93°; O5-C6-C7-C8 -48°; O5-C6-C13-C14 -71°	0.54
3	F1-C2-O5-C6 175°; C2-O5-C6-C7 -95°; O5-C6-C7-C8 -31°; O5-C6-C13-C14 175°	1.00
4	F1-C2-O5-C6 44°; C2-O5-C6-C7 -167°; O5-C6-C7-C8 -55°; O5-C6-C13-C14 -88°	3.64
5	F1-C2-O5-C6 -42°; C2-O5-C6-C7 80°; O5-C6-C7-C8 -116°; O5-C6-C13-C14 -165°	3.74

### CO[C@H]1C[C@H](N(C)C)N(CN)C1

conformer	shape	energy above the lowest (kcal/mol)
1	C1-O2-C3-C4 73°; C4-C5-N6-C7 -58°; C5-N9-C10-N11 -79°; N9-C10-N11-H28 54°	0.00
2	C1-O2-C3-C4 175°; C4-C5-N6-C7 -53°; C5-N9-C10-N11 66°; N9-C10-N11-H28 -150°	0.73
3	C1-O2-C3-C4 80°; C4-C5-N6-C7 74°; C5-N9-C10-N11 -172°; N9-C10-N11-H28 -172°	1.51
4	C1-O2-C3-C4 79°; C4-C5-N6-C7 -71°; C5-N9-C10-N11 60°; N9-C10-N11-H28 -70°; hydrogen bond N11-H···O2 2.27 Å	1.54
5	C1-O2-C3-C4 78°; C4-C5-N6-C7 -176°; C5-N9-C10-N11 -163°; N9-C10-N11-H28 48°	2.10

### CO[C@H]1C[C@@H](N(C)C)N(CN)C1

conformer	shape	energy above the lowest (kcal/mol)
1	C1-O2-C3-C4 172°; C4-C5-N6-C7 58°; C5-N9-C10-N11 77°; N9-C10-N11-H28 62°	0.00
2	C1-O2-C3-C4 74°; C4-C5-N6-C7 -72°; C5-N9-C10-N11 81°; N9-C10-N11-H28 61°	0.31
3	C1-O2-C3-C4 173°; C4-C5-N6-C7 54°; C5-N9-C10-N11 167°; N9-C10-N11-H28 173°	0.59
4	C1-O2-C3-C4 -66°; C4-C5-N6-C7 -70°; C5-N9-C10-N11 171°; N9-C10-N11-H28 -72°	2.14
5	C1-O2-C3-C4 174°; C4-C5-N6-C7 69°; C5-N9-C10-N11 -62°; N9-C10-N11-H28 162°	2.84

### C=Cc1cc(-c2ccccc2)n[nH]1

conformer	shape	energy above the lowest (kcal/mol)
1	C1-C2-C3-C4 180°; C4-C5-C6-C7 0°	0.00
2	C1-C2-C3-C4 -1°; C4-C5-C6-C7 180°	0.16